Conformers (calculated, gas phase, atoms numbered as in the SMILES, hydrogens last, ±0.4 kJ/mol)

CN[C@H]1CC[C@H](OC)C1:

| conformer | shape | ΔE (kJ/mol) |
| --- | --- | --- |
| 1 | C1-N2-C3-C4 172°; C5-C6-O7-C8 76° | 0.00 |
| 2 | C1-N2-C3-C4 172°; C5-C6-O7-C8 175° | 0.78 |
| 3 | C1-N2-C3-C4 174°; C5-C6-O7-C8 75° | 1.17 |
| 4 | C1-N2-C3-C4 70°; C5-C6-O7-C8 166° | 1.26 |
| 5 | C1-N2-C3-C4 64°; C5-C6-O7-C8 75° | 3.92 |

CN[C@H]1CC[C@@H](OC)C1:

| conformer | shape | ΔE (kJ/mol) |
| --- | --- | --- |
| 1 | C1-N2-C3-C4 63°; C5-C6-O7-C8 -168°; hydrogen bond N2-H···O7 2.26 Å | 0.00 |
| 2 | C1-N2-C3-C4 71°; C5-C6-O7-C8 -174° | 2.45 |
| 3 | C1-N2-C3-C4 172°; C5-C6-O7-C8 -173° | 2.54 |
| 4 | C1-N2-C3-C4 73°; C5-C6-O7-C8 -80° | 2.84 |
| 5 | C1-N2-C3-C4 -72°; C5-C6-O7-C8 -173° | 11.41 |

CC(=O)C/C=N\CN(C)C:

| conformer | shape | ΔE (kJ/mol) |
| --- | --- | --- |
| 1 | C1-C2-C4-C5 -156°; C2-C4-C5-N6 89°; C5-N6-C7-N8 -58°; N6-C7-N8-C9 175° | 0.00 |
| 2 | C1-C2-C4-C5 169°; C2-C4-C5-N6 -178°; C5-N6-C7-N8 -176°; N6-C7-N8-C9 -63° | 2.82 |
| 3 | C1-C2-C4-C5 -108°; C2-C4-C5-N6 120°; C5-N6-C7-N8 -73°; N6-C7-N8-C9 175° | 3.44 |
| 4 | C1-C2-C4-C5 -75°; C2-C4-C5-N6 110°; C5-N6-C7-N8 180°; N6-C7-N8-C9 -62° | 3.73 |

C=C(CO/C=C/C(=O)O)C(F)F:

| conformer | shape | ΔE (kJ/mol) |
| --- | --- | --- |
| 1 | C1-C2-C3-O4 0°; C2-C3-O4-C5 180°; C3-O4-C5-C6 0°; C5-C6-C7-O8 0°; C6-C7-O9-H19 180° | 0.00 |
| 2 | C1-C2-C3-O4 9°; C2-C3-O4-C5 80°; C3-O4-C5-C6 -4°; C5-C6-C7-O8 180°; C6-C7-O9-H19 180° | 3.25 |
| 3 | C1-C2-C3-O4 -121°; C2-C3-O4-C5 -178°; C3-O4-C5-C6 0°; C5-C6-C7-O8 -180°; C6-C7-O9-H19 -180° | 3.26 |
| 4 | C1-C2-C3-O4 -103°; C2-C3-O4-C5 -178°; C3-O4-C5-C6 -1°; C5-C6-C7-O8 0°; C6-C7-O9-H19 180° | 7.28 |
| 5 | C1-C2-C3-O4 -4°; C2-C3-O4-C5 -82°; C3-O4-C5-C6 4°; C5-C6-C7-O8 -1°; C6-C7-O9-H19 180° | 7.57 |

C=C(CO/C=C\C(=O)O)C(F)F:

| conformer | shape | ΔE (kJ/mol) |
| --- | --- | --- |
| 1 | C1-C2-C3-O4 1°; C2-C3-O4-C5 -178°; C3-O4-C5-C6 -180°; C5-C6-C7-O8 -1°; C6-C7-O9-H19 -180° | 0.00 |
| 2 | C1-C2-C3-O4 -128°; C2-C3-O4-C5 -175°; C3-O4-C5-C6 172°; C5-C6-C7-O8 -2°; C6-C7-O9-H19 180° | 3.33 |
| 3 | C1-C2-C3-O4 -8°; C2-C3-O4-C5 -78°; C3-O4-C5-C6 165°; C5-C6-C7-O8 -178°; C6-C7-O9-H19 2° | 3.86 |
| 4 | C1-C2-C3-O4 123°; C2-C3-O4-C5 -76°; C3-O4-C5-C6 157°; C5-C6-C7-O8 171°; C6-C7-O9-H19 -180° | 5.34 |

COC(=O)[C@H](c1nn[nH]n1)c1cccc2c1CC2:

| conformer | shape | ΔE (kJ/mol) |
| --- | --- | --- |
| 1 | C1-O2-C3-O4 2°; O2-C3-C5-C6 -153°; C3-C5-C6-N7 86°; C3-C5-C11-C12 -127° | 0.00 |
| 2 | C1-O2-C3-O4 -2°; O2-C3-C5-C6 -52°; C3-C5-C6-N7 -51°; C3-C5-C11-C12 -127° | 0.82 |
| 3 | C1-O2-C3-O4 2°; O2-C3-C5-C6 -166°; C3-C5-C6-N7 -84°; C3-C5-C11-C12 -132° | 1.04 |
| 4 | C1-O2-C3-O4 2°; O2-C3-C5-C6 -154°; C3-C5-C6-N7 87°; C3-C5-C11-C12 52° | 3.04 |